Molecules in contact, computed (gas phase, best geometry found, against the relaxed molecules far apart, ±0.4 kJ/mol)

pair,interaction energy (kJ/mol),closest contact
C[C@@H]([SiH3])CN with c1cnc[nH]1,-31.9,N···H 1.96 Å
c1ccccc1 (benzene) with C=O (formaldehyde),-13.0,C···H 2.90 Å
C=C=CN with C1CO1 (ethylene oxide),-23.7,H···O 2.03 Å
N#C[C@@H](F)Cl with COC (dimethyl ether),-22.7,H···O 2.04 Å
C#CC(C)=C=O with CCl (chloromethane),-14.5,C···H 2.84 Å
COC=O (methyl formate) with CBr (bromomethane),-16.2,O···H 2.34 Å
CBr (bromomethane) with [SiH4],-7.6,H···H 2.69 Å
C=C=CBr with CC=O (acetaldehyde),-19.0,H···O 2.42 Å